A distorted molecule: computed forces (kJ/mol/nm, ±9) and positions (nm); atoms in the order of the SMILES, hydrogens last

# CP(C)/C=N\OC(=O)CC(N)=O

Energy above the relaxed shape: 318.5 kJ/mol

atom Fx Fy Fz x y z
C1 3445 5943 1071 0.0850 -0.2658 0.3065
P2 -3065 -259 4673 0.0002 -0.1375 0.2011
C3 -4309 -3355 2252 -0.0078 -0.2123 0.0502
C4 1920 -4523 4593 0.1187 -0.0172 0.1832
N5 775 6857 -4334 0.1283 0.0745 0.1088
O6 -115 -710 -95 0.0064 0.0902 0.0358
C7 2863 1451 -899 0.0050 0.1798 -0.0628
O8 -1190 -1378 1255 0.0957 0.2550 -0.1000
C9 -5464 2143 -1870 -0.1211 0.1719 -0.1304
C10 1878 -2112 -2740 -0.1307 0.1808 -0.2866
N11 -1498 -546 4592 -0.0282 0.2598 -0.3471
O12 1639 2644 2135 -0.2066 0.1040 -0.3531
H13 523 -1289 -100 0.1746 -0.2831 0.2511
H14 -2456 -3535 647 0.0206 -0.3361 0.3315
H15 -1012 -847 -2298 0.1234 -0.2172 0.4103
H16 -2163 1823 -2594 -0.0639 -0.1548 -0.0086
H17 76 1086 -348 -0.0561 -0.3128 0.0683
H18 6302 -1313 -3024 0.0770 -0.2330 0.0138
H19 220 62 -153 0.2025 -0.0250 0.2526
H20 925 653 34 -0.1915 0.0892 -0.1036
H21 1567 -2133 384 -0.1869 0.2738 -0.1135
H22 236 138 -1249 -0.0220 0.2603 -0.4445
H23 -1096 -799 -1934 0.0384 0.3033 -0.2750